Calculated conformers of CS(=O)(=O)C(=O)CC1CCC1 (gas phase, atoms numbered as in the SMILES, hydrogens last, ±0.004 eV)

| conformer | shape | ΔE (eV) |
| --- | --- | --- |
| 1 | C1-S2-C5-O6 -2°; S2-C5-C7-C8 175°; C5-C7-C8-C9 -174° | 0.000 |
| 2 | C1-S2-C5-O6 3°; S2-C5-C7-C8 -167°; C5-C7-C8-C9 69° | 0.001 |
| 3 | C1-S2-C5-O6 4°; S2-C5-C7-C8 92°; C5-C7-C8-C9 65° | 0.017 |
| 4 | C1-S2-C5-O6 1°; S2-C5-C7-C8 117°; C5-C7-C8-C9 -174° | 0.018 |
| 5 | C1-S2-C5-O6 18°; S2-C5-C7-C8 -60°; C5-C7-C8-C9 -64° | 0.023 |